Molecules relaxed and distorted: calculated positions (Å); atoms in the order of the SMILES, hydrogens last

**CS(=O)(=O)c1cnn[nH]1**

Relaxed:
14
positions
C 0.839 -1.834 -0.216
S 1.188 -0.212 0.377
O 2.253 0.329 -0.403
O 1.254 -0.263 1.808
C -0.265 0.684 0.015
C -0.787 1.261 -1.117
N -1.970 1.841 -0.790
N -2.199 1.655 0.483
N -1.180 0.952 0.973
H 1.720 -2.429 0.017
H 0.682 -1.791 -1.290
H -0.034 -2.223 0.300
H -0.381 1.301 -2.111
H -1.119 0.731 1.954

48.1 kJ/mol higher:
14
positions
C 0.839 -1.834 -0.216
S 1.188 -0.212 0.377
O 2.360 0.383 -0.481
O 1.254 -0.263 1.808
C -0.265 0.684 0.015
C -0.787 1.261 -1.117
N -1.970 1.841 -0.790
N -2.199 1.655 0.483
N -1.180 0.952 0.973
H 1.720 -2.429 0.017
H 0.682 -1.791 -1.290
H -0.034 -2.223 0.300
H -0.381 1.301 -2.111
H -1.119 0.731 1.954

**C[C@H](OS(C)(=O)=O)c1ccco1**

145.1 kJ/mol higher:
22
positions
C -0.492 1.287 2.288
C -0.456 0.977 0.731
O -1.707 0.079 0.488
S -2.112 0.010 -1.059
C -1.247 -1.560 -1.435
O -1.596 1.052 -1.821
O -3.513 -0.335 -0.939
C 0.799 0.458 0.282
C 1.679 0.680 -0.751
C 2.612 -0.366 -0.738
C 2.278 -1.217 0.356
O 1.248 -0.802 0.931
H -0.418 0.396 2.863
H -1.411 1.811 2.587
H 0.380 2.034 2.456
H -0.594 2.029 0.196
H -1.564 -2.280 -0.681
H -0.186 -1.378 -1.409
H -1.651 -1.810 -2.418
H 1.555 1.378 -1.526
H 3.447 -0.522 -1.351
H 2.682 -2.068 0.786

Relaxed:
22
positions
C -0.482 1.313 2.245
C -0.453 1.048 0.756
O -1.627 0.215 0.501
S -2.088 -0.026 -0.996
C -1.251 -1.515 -1.418
O -1.589 1.035 -1.808
O -3.478 -0.303 -0.925
C 0.789 0.380 0.296
C 1.630 0.629 -0.738
C 2.629 -0.395 -0.699
C 2.309 -1.187 0.354
O 1.192 -0.730 0.978
H -0.379 0.380 2.794
H -1.422 1.786 2.517
H 0.343 1.970 2.513
H -0.572 1.965 0.184
H -1.547 -2.281 -0.708
H -0.179 -1.341 -1.393
H -1.574 -1.777 -2.421
H 1.527 1.429 -1.451
H 3.465 -0.525 -1.362
H 2.756 -2.066 0.779

**CCC[C@](O)(C#N)CN**

Relaxed:
21
positions
C -0.882 -2.806 0.735
C -0.129 -1.616 0.156
C -0.905 -0.322 0.356
C -0.297 0.910 -0.300
O -1.153 1.997 -0.043
C -0.190 0.699 -1.771
N -0.059 0.540 -2.910
C 1.104 1.242 0.223
N 1.487 2.550 -0.303
H -0.314 -3.728 0.619
H -1.076 -2.663 1.798
H -1.841 -2.937 0.235
H 0.048 -1.779 -0.910
H 0.851 -1.542 0.629
H -1.000 -0.093 1.419
H -1.918 -0.431 -0.037
H -0.606 2.784 -0.184
H 1.800 0.440 -0.030
H 1.028 1.313 1.307
H 1.840 2.469 -1.248
H 2.213 2.971 0.257

39.2 kJ/mol higher:
21
positions
C -0.878 -2.770 0.704
C -0.127 -1.624 0.156
C -0.951 -0.312 0.336
C -0.278 0.925 -0.306
O -1.150 1.980 -0.067
C -0.238 0.701 -1.790
N -0.052 0.560 -2.906
C 1.164 1.241 0.221
N 1.454 2.563 -0.310
H -0.308 -3.726 0.597
H -1.061 -2.666 1.800
H -1.875 -2.926 0.244
H 0.025 -1.754 -0.916
H 0.846 -1.557 0.600
H -1.040 -0.075 1.450
H -1.943 -0.432 -0.011
H -0.612 2.814 -0.188
H 1.773 0.434 -0.058
H 1.031 1.340 1.316
H 1.859 2.494 -1.236
H 2.199 2.965 0.256

**C=C(Cl)/C=C/COC**

Relaxed:
17
positions
C 1.768 -2.526 -1.675
C 1.786 -1.716 -0.613
Cl 3.130 -1.798 0.487
C 0.735 -0.755 -0.314
C 0.716 0.073 0.732
C -0.384 1.042 1.001
O -1.380 0.950 0.015
C -2.421 1.871 0.247
H 0.933 -2.476 -2.360
H 2.563 -3.228 -1.869
H -0.086 -0.739 -1.019
H 1.529 0.069 1.447
H 0.024 2.062 1.033
H -0.813 0.845 1.993
H -2.909 1.682 1.208
H -3.145 1.746 -0.553
H -2.047 2.898 0.239

31.3 kJ/mol higher:
17
positions
C 1.784 -2.523 -1.688
C 1.735 -1.733 -0.613
Cl 3.128 -1.794 0.488
C 0.742 -0.739 -0.281
C 0.698 0.039 0.713
C -0.369 1.027 0.991
O -1.364 0.963 0.010
C -2.406 1.867 0.256
H 0.943 -2.458 -2.346
H 2.563 -3.237 -1.859
H -0.071 -0.726 -1.021
H 1.559 0.082 1.436
H 0.031 2.042 1.018
H -0.811 0.873 2.016
H -2.866 1.659 1.195
H -3.112 1.757 -0.564
H -2.015 2.910 0.210

**CSc1ncccc1CC(C)=O**

37.9 kJ/mol higher:
23
positions
C -2.504 1.063 -2.057
S -1.863 0.899 -0.377
C -0.162 0.581 -0.710
N 0.224 0.562 -1.989
C 1.551 0.347 -2.253
C 2.472 0.110 -1.264
C 2.051 0.188 0.016
C 0.709 0.399 0.357
C 0.231 0.472 1.822
C 0.316 -0.986 2.341
C -0.830 -1.841 2.048
O 1.273 -1.317 3.017
H -3.600 1.253 -1.917
H -2.380 0.110 -2.629
H -2.045 1.860 -2.583
H 1.751 0.335 -3.294
H 3.498 0.004 -1.535
H 2.757 0.048 0.881
H 0.943 1.072 2.438
H -0.725 0.868 1.875
H -0.646 -2.889 2.339
H -1.058 -1.767 0.969
H -1.721 -1.489 2.525

Relaxed:
23
positions
C -2.538 1.037 -2.046
S -1.886 0.874 -0.381
C -0.175 0.599 -0.721
N 0.205 0.559 -1.995
C 1.499 0.347 -2.257
C 2.457 0.167 -1.273
C 2.046 0.213 0.054
C 0.711 0.437 0.359
C 0.267 0.464 1.800
C 0.305 -0.949 2.362
C -0.858 -1.842 2.031
O 1.252 -1.328 3.017
H -3.600 1.232 -1.922
H -2.385 0.121 -2.606
H -2.060 1.864 -2.563
H 1.769 0.323 -3.305
H 3.490 -0.002 -1.537
H 2.754 0.072 0.859
H 0.952 1.071 2.388
H -0.737 0.880 1.889
H -0.648 -2.860 2.341
H -1.074 -1.802 0.963
H -1.748 -1.474 2.544

**O=C(OCc1ccco1)OCC(F)F**

Relaxed:
22
positions
O -0.515 -1.120 -0.345
C 0.568 -0.824 0.090
O 1.398 0.085 -0.405
C 0.874 0.811 -1.543
C -0.037 1.899 -1.132
C -1.384 1.972 -0.980
C -1.662 3.293 -0.505
C -0.461 3.914 -0.406
O 0.543 3.083 -0.783
O 1.150 -1.370 1.162
C 0.360 -2.352 1.827
C 0.408 -3.676 1.103
F 1.678 -4.148 1.085
F -0.348 -4.558 1.806
H 1.757 1.214 -2.029
H 0.361 0.116 -2.200
H -2.080 1.174 -1.167
H -2.621 3.718 -0.271
H -0.165 4.900 -0.103
H 0.805 -2.474 2.810
H -0.673 -2.025 1.909
H 0.041 -3.632 0.082

564.5 kJ/mol higher:
22
positions
O -0.537 -1.056 -0.481
C 0.584 -0.775 0.141
O 1.508 0.115 -0.434
C 0.850 0.867 -1.511
C 0.008 1.929 -1.273
C -1.576 1.971 -0.962
C -1.618 3.325 -0.324
C -0.331 3.951 -0.528
O 0.487 3.116 -0.885
O 1.151 -1.324 1.117
C 0.231 -2.385 1.748
C 0.502 -3.632 1.100
F 1.689 -4.152 1.221
F -0.241 -4.516 1.721
H 1.711 1.197 -1.878
H 0.421 0.164 -2.111
H -2.049 1.248 -1.380
H -2.599 3.660 -0.357
H -0.102 4.948 0.002
H 0.809 -2.595 2.777
H -0.860 -2.009 1.836
H -0.138 -3.699 0.186